Bonds broken and formed, computed (isolated molecules, 298.15 K, bond dissociation enthalpies in kJ/mol, ±1.9 kJ/mol)

C=C(C)CC(N)O + S → C=C(C)CC(N)(O)S + [H][H]: ΔH 47.3 kJ/mol
  broken: C-H in C=C(C)CC(N)O 396.2, S-H in S 380.5
  formed: C-S in C=C(C)CC(N)(O)S 294.0, H-H in [H][H] 435.4

C=CCC(N)O + ClCl → C=CCl + NC(O)CCl: ΔH -89.0 kJ/mol
  broken: C-C in C=CCC(N)O 427.6, Cl-Cl in ClCl 242.0
  formed: C-Cl in C=CCl 396.0, C-Cl in NC(O)CCl 362.6

CC(C)(C)C(C)(N)O + ClCl → Cl + CC(N)(O)C(C)(C)CCl: ΔH -118.9 kJ/mol
  broken: H-C in CC(C)(C)C(C)(N)O 422.0, Cl-Cl in ClCl 242.0
  formed: H-Cl in Cl 431.1, C-Cl in CC(N)(O)C(C)(C)CCl 351.8

CC(C)CC(N)O + Br → CC(Br)CC(N)O + C: ΔH -7.5 kJ/mol
  broken: C-C in CC(C)CC(N)O 365.9, Br-H in Br 364.7
  formed: C-Br in CC(Br)CC(N)O 300.1, C-H in C 438.0

CC(N)(N)O + F → NC(N)(O)CF + [H][H]: ΔH 92.9 kJ/mol
  broken: C-H in CC(N)(N)O 430.2, F-H in F 570.3
  formed: C-F in NC(N)(O)CF 472.2, H-H in [H][H] 435.4